# Conformers (computed, isolated molecules, atoms numbered as in the SMILES, hydrogens last, from a machine-learned potential, ±0.4 kJ/mol)

## C=C[C@H](OC/C=C\S(C)(=O)=O)c1ccc(C)cc1

conformer: shape | relative energy (kJ/mol)
1: C1-C2-C3-O4 134°; C2-C3-O4-C5 176°; C3-O4-C5-C6 -61°; O4-C5-C6-C7 148°; C6-C7-S8-C9 -81° | 0.00
2: C1-C2-C3-O4 -123°; C2-C3-O4-C5 -180°; C3-O4-C5-C6 -61°; O4-C5-C6-C7 148°; C6-C7-S8-C9 -83° | 0.71
3: C1-C2-C3-O4 1°; C2-C3-O4-C5 171°; C3-O4-C5-C6 -180°; O4-C5-C6-C7 167°; C6-C7-S8-C9 -111° | 3.00
4: C1-C2-C3-O4 3°; C2-C3-O4-C5 169°; C3-O4-C5-C6 180°; O4-C5-C6-C7 94°; C6-C7-S8-C9 -73° | 4.55
5: C1-C2-C3-O4 -1°; C2-C3-O4-C5 157°; C3-O4-C5-C6 76°; O4-C5-C6-C7 -133°; C6-C7-S8-C9 174° | 6.78

## O=C(Nc1ccc(OC(F)(F)F)n1B(O)O)c1ccccc1

1: O1-C2-N3-C4 -1°; C2-N3-C4-C5 -1°; C6-C7-O8-C9 -72°; C7-O8-C9-F10 -54°; C7-N13-B14-O15 -176°; hydrogen bond N3-H···O15 1.92 Å | 0.00
2: O1-C2-N3-C4 -17°; C2-N3-C4-C5 -108°; C6-C7-O8-C9 81°; C7-O8-C9-F10 55°; C7-N13-B14-O15 -35°; hydrogen bond O16-H···O1 1.75 Å | 12.32
3: O1-C2-N3-C4 7°; C2-N3-C4-C5 -107°; C6-C7-O8-C9 -75°; C7-O8-C9-F10 -55°; C7-N13-B14-O15 -166° | 13.75
4: O1-C2-N3-C4 10°; C2-N3-C4-C5 -111°; C6-C7-O8-C9 -76°; C7-O8-C9-F10 -55°; C7-N13-B14-O15 14° | 15.02
5: O1-C2-N3-C4 -164°; C2-N3-C4-C5 -122°; C6-C7-O8-C9 -2°; C7-O8-C9-F10 180°; C7-N13-B14-O15 12° | 25.31